Calculated conformers (gas phase, atoms numbered as in the SMILES, hydrogens last, from a machine-learned potential, ±0.004 eV):

CCc1cccc(C(=O)N[C@@H]2C[C@H]3CCCN[C@@H]3C2)c1

conformer	shape	energy above the lowest (eV)
1	C1-C2-C3-C4 -87°; C6-C7-C8-O9 -154°; C7-C8-N10-C11 -178°; C8-N10-C11-C12 -149°; C12 on C13 equatorial; C19 on C18 equatorial	0.000
2	C1-C2-C3-C4 89°; C6-C7-C8-O9 -158°; C7-C8-N10-C11 177°; C8-N10-C11-C12 57°; C12 on C13 equatorial; C19 on C18 equatorial	0.009
3	C1-C2-C3-C4 88°; C6-C7-C8-O9 156°; C7-C8-N10-C11 -179°; C8-N10-C11-C12 56°; C12 on C13 equatorial; C19 on C18 equatorial	0.009
4	C1-C2-C3-C4 -87°; C6-C7-C8-O9 24°; C7-C8-N10-C11 177°; C8-N10-C11-C12 58°; C12 on C13 equatorial; C19 on C18 equatorial	0.016
5	C1-C2-C3-C4 -89°; C6-C7-C8-O9 157°; C7-C8-N10-C11 -175°; C8-N10-C11-C12 -172°; C12 on C13 equatorial; C19 on C18 equatorial	0.031

CCc1cccc(C(=O)N[C@@H]2C[C@H]3CCCN[C@H]3C2)c1

conformer	shape	energy above the lowest (eV)
1	C1-C2-C3-C4 86°; C6-C7-C8-O9 155°; C7-C8-N10-C11 -178°; C8-N10-C11-C12 -74°; C12 on C13 axial; C19 on C18 equatorial	0.000
2	C1-C2-C3-C4 88°; C6-C7-C8-O9 24°; C7-C8-N10-C11 174°; C8-N10-C11-C12 -167°; C12 on C13 axial; C19 on C18 equatorial	0.002
3	C1-C2-C3-C4 85°; C6-C7-C8-O9 22°; C7-C8-N10-C11 179°; C8-N10-C11-C12 65°; C12 on C13 equatorial; C19 on C18 axial	0.089
4	C1-C2-C3-C4 -93°; C6-C7-C8-O9 -22°; C7-C8-N10-C11 -177°; C8-N10-C11-C12 -70°; C12 on C13 equatorial; C19 on C18 axial	0.099
5	C1-C2-C3-C4 14°; C6-C7-C8-O9 24°; C7-C8-N10-C11 178°; C8-N10-C11-C12 -75°; C12 on C13 equatorial; C19 on C18 axial	0.127

CCc1cccc(C(=O)O[C@@H](Cl)C(N)=O)n1

conformer	shape	energy above the lowest (eV)
1	C1-C2-C3-C4 -103°; C6-C7-C8-O9 -5°; C7-C8-O10-C11 180°; C8-O10-C11-Cl12 84°; O10-C11-C13-N14 -16°	0.000
2	C1-C2-C3-C4 106°; C6-C7-C8-O9 -6°; C7-C8-O10-C11 179°; C8-O10-C11-Cl12 84°; O10-C11-C13-N14 -15°	0.001
3	C1-C2-C3-C4 174°; C6-C7-C8-O9 -3°; C7-C8-O10-C11 180°; C8-O10-C11-Cl12 85°; O10-C11-C13-N14 -15°	0.020

CCc1cccc(C(=O)OC)c1C(=O)O

conformer	shape	energy above the lowest (eV)
1	C1-C2-C3-C4 -88°; C6-C7-C8-O9 175°; C7-C8-O10-C11 179°; C7-C12-C13-O14 102°; C12-C13-O15-H27 179°	0.000
2	C1-C2-C3-C4 98°; C6-C7-C8-O9 163°; C7-C8-O10-C11 179°; C7-C12-C13-O14 113°; C12-C13-O15-H27 177°	0.019
3	C1-C2-C3-C4 -87°; C6-C7-C8-O9 -29°; C7-C8-O10-C11 179°; C7-C12-C13-O14 122°; C12-C13-O15-H27 180°	0.021
4	C1-C2-C3-C4 88°; C6-C7-C8-O9 -6°; C7-C8-O10-C11 178°; C7-C12-C13-O14 -91°; C12-C13-O15-H27 178°	0.035

CCc1cccc(C(C)C)c1C(C)(C)C

conformer	shape	energy above the lowest (eV)
1	C1-C2-C3-C4 97°; C6-C7-C8-C9 -63°; C7-C11-C12-C13 172°	0.000
2	C1-C2-C3-C4 73°; C6-C7-C8-C9 -67°; C7-C11-C12-C13 -150°	0.067
3	C1-C2-C3-C4 14°; C6-C7-C8-C9 -65°; C7-C11-C12-C13 165°	0.067
4	C1-C2-C3-C4 73°; C6-C7-C8-C9 -55°; C7-C11-C12-C13 121°	0.077
5	C1-C2-C3-C4 -70°; C6-C7-C8-C9 -23°; C7-C11-C12-C13 116°	0.096

CCc1cccc(C[C@@H]2CC[C@@]3(SC)CC[C@@H]23)c1

conformer	shape	energy above the lowest (eV)
1	C1-C2-C3-C4 -96°; C6-C7-C8-C9 76°; C7-C8-C9-C10 176°; C11-C12-S13-C14 -177°	0.000
2	C1-C2-C3-C4 90°; C6-C7-C8-C9 74°; C7-C8-C9-C10 177°; C11-C12-S13-C14 65°	0.030
3	C1-C2-C3-C4 100°; C6-C7-C8-C9 -73°; C7-C8-C9-C10 -59°; C11-C12-S13-C14 65°	0.042
4	C1-C2-C3-C4 90°; C6-C7-C8-C9 106°; C7-C8-C9-C10 -61°; C11-C12-S13-C14 64°	0.045
5	C1-C2-C3-C4 91°; C6-C7-C8-C9 -108°; C7-C8-C9-C10 -174°; C11-C12-S13-C14 -64°	0.055